**Calculated bond dissociation enthalpies of CS(=O)Cc1cccs1 (gas phase, 298.15 K, from a machine-learned potential, ±0.5 kcal/mol)**

bond  radicals formed                          bond dissociation enthalpy (kcal/mol)
C-S   C[S]=O + [CH2]c1cccs1                    40.2
C-S   methyl radical, [CH3] + O=[S]Cc1cccs1    55.5
C-H   CS(=O)[CH]c1cccs1 + hydrogen atom, [H]   87.4
C-H   [CH2]S(=O)Cc1cccs1 + hydrogen atom, [H]  101.7
C-C   [CH2]S(C)=O + [c]1cccs1                  108.6
C-H   CS(=O)Cc1c[c]cs1 + hydrogen atom, [H]    115.5
C-H   CS(=O)Cc1[c]ccs1 + hydrogen atom, [H]    115.7
C-H   CS(=O)Cc1cc[c]s1 + hydrogen atom, [H]    117.8